## Computed conformers (isolated molecules, atoms numbered as in the SMILES, hydrogens last, from a machine-learned potential, ±0.1 kcal/mol)

### O=C(Nc1cccnn1)C1CCCC1

{"conformer": "1", "shape": "O1-C2-N3-C4 1°; C2-N3-C4-C5 1°; O1-C2-C10-C11 -75°", "energy_above_the_lowest_kcal_per_mol": 0.00}
{"conformer": "2", "shape": "O1-C2-N3-C4 0°; C2-N3-C4-C5 0°; O1-C2-C10-C11 76°", "energy_above_the_lowest_kcal_per_mol": 0.00}
{"conformer": "3", "shape": "O1-C2-N3-C4 -2°; C2-N3-C4-C5 0°; O1-C2-C10-C11 -29°", "energy_above_the_lowest_kcal_per_mol": 0.01}
{"conformer": "4", "shape": "O1-C2-N3-C4 -2°; C2-N3-C4-C5 5°; O1-C2-C10-C11 -133°", "energy_above_the_lowest_kcal_per_mol": 1.27}
{"conformer": "5", "shape": "O1-C2-N3-C4 -179°; C2-N3-C4-C5 -179°; O1-C2-C10-C11 13°", "energy_above_the_lowest_kcal_per_mol": 5.37}

### FCc1nccc(C2CCC2)n1

{"conformer": "1", "shape": "F1-C2-C3-N4 91°; C6-C7-C8-C9 -128°", "energy_above_the_lowest_kcal_per_mol": 0.00}
{"conformer": "2", "shape": "F1-C2-C3-N4 120°; C6-C7-C8-C9 -135°", "energy_above_the_lowest_kcal_per_mol": 1.03}
{"conformer": "3", "shape": "F1-C2-C3-N4 -102°; C6-C7-C8-C9 129°", "energy_above_the_lowest_kcal_per_mol": 1.08}
{"conformer": "4", "shape": "F1-C2-C3-N4 -91°; C6-C7-C8-C9 52°", "energy_above_the_lowest_kcal_per_mol": 1.17}
{"conformer": "5", "shape": "F1-C2-C3-N4 -94°; C6-C7-C8-C9 46°", "energy_above_the_lowest_kcal_per_mol": 2.19}